# Conformers of CC(C)O[C@]1(F)C[C@@](O)(F)O[C@H]1C, calculated (gas phase, atoms numbered as in the SMILES, hydrogens last, machine-learned potential, ±0.4 kJ/mol)

{"conformer": "1", "shape": "C1-C2-O4-C5 138°; C2-O4-C5-F6 63°; C7-C8-O9-H23 -172°", "relative_energy_kj_per_mol": 0.00}
{"conformer": "2", "shape": "C1-C2-O4-C5 104°; C2-O4-C5-F6 -59°; C7-C8-O9-H23 -174°", "relative_energy_kj_per_mol": 5.18}
{"conformer": "3", "shape": "C1-C2-O4-C5 127°; C2-O4-C5-F6 -56°; C7-C8-O9-H23 -175°", "relative_energy_kj_per_mol": 7.01}
{"conformer": "4", "shape": "C1-C2-O4-C5 100°; C2-O4-C5-F6 -63°; C7-C8-O9-H23 -171°", "relative_energy_kj_per_mol": 7.63}
{"conformer": "5", "shape": "C1-C2-O4-C5 117°; C2-O4-C5-F6 -61°; C7-C8-O9-H23 -64°", "relative_energy_kj_per_mol": 10.93}